**Conformers, computed (isolated molecules, atoms numbered as in the SMILES, hydrogens last, from a machine-learned potential, ±0.4 kJ/mol)**

COC(=O)OCC#CC(=O)[C@H]1[C@H](F)[C@@H](NO)C[C@@H]1N:

conformer	shape	relative energy (kJ/mol)
1	C1-O2-C3-O4 0°; O2-C3-O5-C6 -178°; C3-O5-C6-C7 76°; C8-C9-C11-C12 -173°; C12-C14-N15-O16 -68°; hydrogen bond O16-H···O10 2.17 Å	0.0
2	C1-O2-C3-O4 0°; O2-C3-O5-C6 -180°; C3-O5-C6-C7 176°; C8-C9-C11-C12 -175°; C12-C14-N15-O16 -68°; hydrogen bond O16-H···O10 2.24 Å	0.8
3	C1-O2-C3-O4 -179°; O2-C3-O5-C6 -177°; C3-O5-C6-C7 71°; C8-C9-C11-C12 16°; C12-C14-N15-O16 -80°; hydrogen bond O16-H···O4 1.96 Å	6.2
4	C1-O2-C3-O4 0°; O2-C3-O5-C6 -179°; C3-O5-C6-C7 -180°; C8-C9-C11-C12 -177°; C12-C14-N15-O16 -68°; hydrogen bond O16-H···O10 2.14 Å	6.5
5	C1-O2-C3-O4 0°; O2-C3-O5-C6 -177°; C3-O5-C6-C7 78°; C8-C9-C11-C12 50°; C12-C14-N15-O16 52°	12.3

COC(=O)OCC#CC(=O)[C@H]1[C@@H](F)[C@H](NO)C[C@H]1N:

conformer	shape	relative energy (kJ/mol)
1	C1-O2-C3-O4 -1°; O2-C3-O5-C6 -174°; C3-O5-C6-C7 68°; C8-C9-C11-C12 52°; C12-C14-N15-O16 -50°; hydrogen bond N19-H···O10 2.25 Å	0.0
2	C1-O2-C3-O4 0°; O2-C3-O5-C6 -180°; C3-O5-C6-C7 -178°; C8-C9-C11-C12 47°; C12-C14-N15-O16 54°	11.4
3	C1-O2-C3-O4 1°; O2-C3-O5-C6 178°; C3-O5-C6-C7 -70°; C8-C9-C11-C12 -145°; C12-C14-N15-O16 -50°	13.4
4	C1-O2-C3-O4 0°; O2-C3-O5-C6 178°; C3-O5-C6-C7 -76°; C8-C9-C11-C12 51°; C12-C14-N15-O16 -176°; hydrogen bond N19-H···O10 2.25 Å	15.7
5	C1-O2-C3-O4 0°; O2-C3-O5-C6 180°; C3-O5-C6-C7 180°; C8-C9-C11-C12 134°; C12-C14-N15-O16 169°	15.9

O=C(O)C(=O)/C=C\CO:

conformer	shape	relative energy (kJ/mol)
1	O1-C2-O3-H10 180°; O1-C2-C4-O5 -180°; C2-C4-C6-C7 180°; C6-C7-C8-O9 180°; C7-C8-O9-H15 179°; hydrogen bond O3-H···O5 2.00 Å	0.0
2	O1-C2-O3-H10 -179°; O1-C2-C4-O5 178°; C2-C4-C6-C7 -168°; C6-C7-C8-O9 -68°; C7-C8-O9-H15 75°; hydrogen bond O3-H···O5 2.00 Å; hydrogen bond O9-H···O5 2.03 Å	1.6
3	O1-C2-O3-H10 175°; O1-C2-C4-O5 -169°; C2-C4-C6-C7 44°; C6-C7-C8-O9 -109°; C7-C8-O9-H15 71°; hydrogen bond O3-H···O5 1.96 Å; hydrogen bond O9-H···O1 2.06 Å	6.4
4	O1-C2-O3-H10 -179°; O1-C2-C4-O5 176°; C2-C4-C6-C7 -59°; C6-C7-C8-O9 -1°; C7-C8-O9-H15 81°; hydrogen bond O3-H···O5 1.94 Å; hydrogen bond O9-H···O1 2.01 Å	10.7